Enthalpies of isomers, computed (gas phase, 298.15 K):

C15H21BN2O5 (±0.3 kcal/mol)

isomer: relative enthalpy (kcal/mol)
- CC(=O)Nc1ccc(N(C)C(=O)[C@@H]2CCC[C@@H]2O)cc1B(O)O: 0.0
- CC(=O)Nc1ccc(N(C)C(=O)[C@@H]2CCC[C@H]2O)cc1B(O)O: 3.8

C12H15FO2 (±0.7 kcal/mol)

- CC(C)(C)c1cccc(C(=O)OCF)c1: 0.0
- C[C@@H](CCF)OC(=O)Cc1ccccc1: 3.5
- COCC[C@@H](CC=O)c1ccc(F)cc1: 31.7

C11H11N (±0.2 kcal/mol)

- C/C(=C/C#N)Cc1ccccc1: 0.0
- C/C(=C\C#N)Cc1ccccc1: 0.0

C10H9FO2 (±0.2 kcal/mol)

- CC(=O)/C=C(\O)c1ccc(F)cc1: 0.0
- CC(=O)/C=C(/O)c1ccc(F)cc1: 13.6

C13H16O3S (±0.3 kcal/mol)

- CS(=O)(=O)[C@@H]1C[C@@H](c2ccccc2)CCC1=O: 0.0
- CS(=O)(=O)[C@@H]1C[C@H](c2ccccc2)CCC1=O: 2.3

C10H11NO3 (±0.6 kcal/mol)

- CC(=O)Nc1cccc(CC(=O)O)c1: 0.0
- COC(=O)c1cccc(NC(C)=O)c1: 8.2